Calculated geometry and vibrations (isolated molecules, Å, at the energy minimum):

CO[C@H]1C[C@@H](c2ccccc2)C(=O)O1, C11H12O3

26
C11H12O3
C -0.360 -0.201 4.061
H 1.776 0.781 -0.091
C 0.827 0.239 -0.045
C -0.905 -1.029 3.084
C -0.958 -0.190 -4.331
H -0.321 0.516 -4.870
O 0.660 -0.913 -2.090
C 0.437 0.057 1.394
H -0.147 2.022 -0.894
O -1.137 0.230 -2.985
H -1.217 0.640 -0.622
H -0.666 -0.304 5.092
H 0.762 0.961 -2.892
H 1.725 1.616 2.104
C 0.048 0.376 -2.303
C 1.067 -1.061 -0.803
C 0.983 0.877 2.378
O 1.558 -2.073 -0.402
C -0.510 -0.900 1.760
H -1.633 -1.780 3.356
H 1.020 1.395 4.459
C 0.586 0.752 3.706
H -1.943 -0.207 -4.785
C -0.212 0.939 -0.919
H -0.926 -1.560 1.009
H -0.514 -1.183 -4.372

Harmonic vibrations (cm^-1): 23, 39, 85, 99, 123, 175, 183, 264, 271, 281, 408, 452, 459, 486, 528, 603, 628, 634, 666, 708, 729, 769, 812, 855, 882, 925, 950, 986, 1006, 1009, 1020, 1022, 1052, 1066, 1098, 1109, 1170, 1174, 1183, 1187, 1200, 1204, 1222, 1259, 1286, 1308, 1325, 1355, 1380, 1392, 1426, 1485, 1489, 1500, 1501, 1521, 1537, 1635, 1656, 1851, 3015, 3024, 3040, 3078, 3106, 3144, 3163, 3170, 3175, 3188, 3198, 3209
Zero-point energy: 557 kJ/mol
Entropy at 298.15 K (vibrations below 60 cm^-1 counted as 60): 461.2 J/(mol K)
Rotational constants (GHz): 1.694, 0.363, 0.349

CO[C@H]1C[C@H](c2ccccc2)OC1=O, C11H12O3

26
C11H12O3
H -3.461 -0.071 3.955
H 2.169 -0.269 -3.860
H -2.753 2.145 3.109
H -2.699 -2.125 2.806
C 1.273 0.183 0.080
O 2.114 0.773 -2.055
C -2.384 -1.156 2.447
C -2.415 1.243 2.618
C 0.759 -1.187 -1.770
H 1.700 1.128 0.403
H 2.799 -0.919 -1.073
H -1.294 2.299 1.122
H 1.384 -0.558 0.873
C -2.813 -0.001 3.093
C -1.553 -1.071 1.336
C -0.207 0.296 -0.298
H -0.388 1.229 -0.835
H -1.233 -1.967 0.824
O 0.834 -2.057 -2.589
C 2.771 0.414 -3.261
H 2.935 1.337 -3.808
O -0.416 -0.786 -1.231
H 3.733 -0.058 -3.045
C 1.890 -0.327 -1.199
C -1.152 0.175 0.858
C -1.592 1.330 1.501

Harmonic vibrations (cm^-1): 23, 54, 71, 103, 118, 185, 226, 254, 273, 310, 330, 408, 427, 482, 546, 607, 624, 670, 708, 715, 747, 770, 842, 861, 880, 919, 934, 961, 991, 1008, 1018, 1020, 1049, 1060, 1083, 1106, 1145, 1174, 1190, 1198, 1202, 1215, 1243, 1252, 1298, 1322, 1326, 1352, 1361, 1374, 1402, 1478, 1484, 1490, 1501, 1520, 1536, 1636, 1657, 1841, 3018, 3056, 3067, 3075, 3094, 3144, 3154, 3170, 3184, 3193, 3202, 3210
Zero-point energy: 557 kJ/mol
Entropy at 298.15 K (vibrations below 60 cm^-1 counted as 60): 461.8 J/(mol K)
Rotational constants (GHz): 1.936, 0.363, 0.325